Computed positions (Å), a relaxed molecule. Atoms in the order of the SMILES, hydrogens last

O=C(/C=C/CO)OC[SiH3]

Angles: O1–C2–C3 126°, O1–C2–O7 124°, C3–C2–O7 110°, C2–C3–C4 120°, C3–C4–C5 125°, C4–C5–O6 114°, C2–O7–C8 114°, O7–C8–Si9 107°

atom  x (Å)  y (Å)  z (Å)
O1    -1.89  0.27   0.41
C2    -0.72  0.09   0.21
C3    -0.06  0.07   -1.11
C4    -0.78  0.25   -2.22
C5    -0.22  0.25   -3.61
O6    1.19   0.15   -3.67
O7    0.18   -0.15  1.19
C8    -0.38  -0.17  2.52
Si9   1.03   -0.54  3.71
H10   1.01   -0.10  -1.14
H11   -1.85  0.39   -2.12
H12   -0.58  1.15   -4.13
H13   -0.61  -0.60  -4.15
H14   1.56   0.95   -3.29
H15   -1.16  -0.92  2.57
H16   -0.85  0.79   2.73
H17   1.62   -1.85  3.40
H18   2.06   0.51   3.62
H19   0.47   -0.56  5.08